Calculated positions (Å), relaxed molecules. Atoms in the order of the SMILES, hydrogens last

## Oc1cc(C2CC2)[nH]n1

Angles: O1–C2–C3 126°, O1–C2–N9 121°, C3–C2–N9 113°, C2–C3–C4 104°, C3–C4–C5 132°, C3–C4–N8 106°, C5–C4–N8 122°, C4–C5–C6 119°, C4–C5–C7 120°, C6–C5–C7 60°, C5–C6–C7 60°, C5–C7–C6 60°, C4–N8–N9 114°, C2–N9–N8 103°

| atom | x (Å) | y (Å) | z (Å) |
| --- | --- | --- | --- |
| O1 | -1.24 | -0.62 | 3.42 |
| C2 | -1.03 | -0.56 | 2.09 |
| C3 | 0.21 | -0.37 | 1.47 |
| C4 | -0.08 | -0.38 | 0.12 |
| C5 | 0.78 | -0.26 | -1.07 |
| C6 | 0.46 | 0.78 | -2.11 |
| C7 | 1.66 | 0.95 | -1.23 |
| N8 | -1.41 | -0.57 | 0.03 |
| N9 | -2.03 | -0.68 | 1.23 |
| H10 | -2.19 | -0.75 | 3.55 |
| H11 | 1.18 | -0.24 | 1.93 |
| H12 | 1.19 | -1.19 | -1.44 |
| H13 | 0.62 | 0.52 | -3.15 |
| H14 | -0.39 | 1.43 | -1.93 |
| H15 | 1.60 | 1.70 | -0.45 |
| H16 | 2.63 | 0.81 | -1.66 |
| H17 | -1.96 | -0.60 | -0.81 |

## CC(=O)CC[C@H](O)c1ccccc1

Angles: C1–C2–O3 122°, C1–C2–C4 116°, O3–C2–C4 122°, C2–C4–C5 115°, C4–C5–C6 114°, C5–C6–O7 112°, C5–C6–C8 111°, O7–C6–C8 109°, C6–C8–C9 119°, C6–C8–C13 121°, C9–C8–C13 119°, C8–C9–C10 121°, C9–C10–C11 120°, C10–C11–C12 120°, C11–C12–C13 121°, C8–C13–C12 120°

C6 [C@H]: H21, O7, C8 anticlockwise seen from C5

| atom | x (Å) | y (Å) | z (Å) |
| --- | --- | --- | --- |
| C1 | -1.82 | -0.92 | 3.16 |
| C2 | -0.61 | -1.30 | 2.35 |
| O3 | 0.44 | -1.60 | 2.88 |
| C4 | -0.78 | -1.28 | 0.84 |
| C5 | 0.46 | -1.69 | 0.06 |
| C6 | 1.47 | -0.55 | -0.15 |
| O7 | 1.88 | 0.02 | 1.07 |
| C8 | 0.90 | 0.53 | -1.04 |
| C9 | 0.76 | 0.29 | -2.41 |
| C10 | 0.19 | 1.24 | -3.24 |
| C11 | -0.23 | 2.46 | -2.71 |
| C12 | -0.08 | 2.71 | -1.36 |
| C13 | 0.49 | 1.75 | -0.52 |
| H14 | -1.62 | -1.07 | 4.21 |
| H15 | -2.69 | -1.50 | 2.84 |
| H16 | -2.05 | 0.13 | 2.98 |
| H17 | -1.11 | -0.28 | 0.55 |
| H18 | -1.61 | -1.95 | 0.62 |
| H19 | 0.17 | -2.06 | -0.92 |
| H20 | 0.96 | -2.51 | 0.58 |
| H21 | 2.34 | -0.98 | -0.66 |
| H22 | 1.78 | -0.64 | 1.76 |
| H23 | 1.09 | -0.66 | -2.82 |
| H24 | 0.09 | 1.04 | -4.30 |
| H25 | -0.66 | 3.21 | -3.36 |
| H26 | -0.39 | 3.66 | -0.94 |
| H27 | 0.62 | 1.95 | 0.53 |

## C[C@H](CC(=O)O)C(=O)OO

Angles: C1–C2–C3 111°, C1–C2–C7 108°, C3–C2–C7 110°, C2–C3–C4 112°, C3–C4–O5 125°, C3–C4–O6 112°, O5–C4–O6 123°, C2–C7–O8 127°, C2–C7–O9 111°, O8–C7–O9 122°, C7–O9–O10 111°

C2 [C@H]: H14, C3, C7 anticlockwise seen from C1

| atom | x (Å) | y (Å) | z (Å) |
| --- | --- | --- | --- |
| C1 | -0.96 | 1.36 | 1.25 |
| C2 | -0.30 | 0.12 | 0.63 |
| C3 | 1.17 | 0.36 | 0.34 |
| C4 | 1.84 | -0.86 | -0.21 |
| O5 | 1.31 | -1.93 | -0.38 |
| O6 | 3.14 | -0.64 | -0.48 |
| C7 | -1.02 | -0.21 | -0.65 |
| O8 | -0.77 | 0.22 | -1.75 |
| O9 | -2.07 | -1.02 | -0.42 |
| O10 | -2.80 | -1.26 | -1.63 |
| H11 | -0.46 | 1.61 | 2.19 |
| H12 | -2.01 | 1.18 | 1.47 |
| H13 | -0.88 | 2.21 | 0.58 |
| H14 | -0.42 | -0.73 | 1.30 |
| H15 | 1.29 | 1.17 | -0.39 |
| H16 | 1.69 | 0.67 | 1.25 |
| H17 | 3.49 | -1.47 | -0.84 |
| H18 | -2.24 | -0.76 | -2.27 |